## Bond lengths and angles (computed, gas phase, atoms numbered as in the SMILES, hydrogens last)

### COC(CC#N)(OC)C(C)C

bond,length (Å)
C1-O2,1.419
O2-C3,1.414
C3-C4,1.540
C4-C5,1.459
C5#N6,1.156
C3-O7,1.401
O7-C8,1.420
C3-C9,1.535
C9-C10,1.525
C9-C11,1.524

angle,value (degrees)
C1-O2-C3,115.4
O2-C3-C4,101.6
O2-C3-O7,111.2
O2-C3-C9,111.9
C4-C3-O7,112.5
C4-C3-C9,114.4
O7-C3-C9,105.4
C3-C4-C5,114.4
C4-C5-N6,178.2
C3-O7-C8,115.8
C3-C9-C10,113.1
C3-C9-C11,112.2
C10-C9-C11,110.7

### COC(=O)c1ccc(CN)cn1

bond,length (Å)
C1-O2,1.431
O2-C3,1.331
C3=O4,1.209
C3-C5,1.498
C5:C6,1.393
C6:C7,1.385
C7:C8,1.392
C8-C9,1.505
C9-N10,1.461
C8:C11,1.393
C11:N12,1.333
N12:C5,1.333

angle,value (degrees)
C1-O2-C3,114.0
O2-C3-O4,124.0
O2-C3-C5,113.2
O4-C3-C5,122.8
C3-C5-C6,117.7
C3-C5-N12,118.7
C6-C5-N12,123.6
C5-C6-C7,118.5
C6-C7-C8,119.0
C7-C8-C9,121.6
C7-C8-C11,117.6
C9-C8-C11,120.9
C8-C9-N10,110.7
C8-C11-N12,124.4

### NC(=O)c1nc(C(=O)O[C@H]2C[C@H](C(F)F)[C@H](C(F)(F)F)S2)ns1

bond,length (Å)
N1-C2,1.345
C2=O3,1.216
C2-C4,1.492
C4:N5,1.309
N5:C6,1.363
C6-C7,1.494
C7=O8,1.199
C7-O9,1.343
O9-C10,1.437
C10-C11,1.513
C11-C12,1.526
C12-C13,1.511
C13-F14,1.361
C13-F15,1.356
C12-C16,1.536
C16-C17,1.520
C17-F18,1.340
C17-F19,1.331
C17-F20,1.339
C16-S21,1.824
C6:N22,1.317
N22:S23,1.634
S23:C4,1.705
S21-C10,1.812

angle,value (degrees)
N1-C2-O3,126.0
N1-C2-C4,113.8
O3-C2-C4,120.2
C2-C4-N5,125.5
C2-C4-S23,122.0
N5-C4-S23,112.5
C4-N5-C6,107.7
N5-C6-C7,121.5
N5-C6-N22,119.4
C7-C6-N22,119.1
C6-C7-O8,124.4
C6-C7-O9,111.0
O8-C7-O9,124.6
C7-O9-C10,114.3

### NC(=O)c1nc(C(=O)O[C@H]2C[C@@H](C(F)F)[C@H](C(F)(F)F)S2)ns1

bond,length (Å)
N1-C2,1.346
C2=O3,1.216
C2-C4,1.492
C4:N5,1.309
N5:C6,1.363
C6-C7,1.495
C7=O8,1.199
C7-O9,1.344
O9-C10,1.446
C10-C11,1.517
C11-C12,1.528
C12-C13,1.517
C13-F14,1.358
C13-F15,1.361
C12-C16,1.534
C16-C17,1.516
C17-F18,1.335
C17-F19,1.334
C17-F20,1.338
C16-S21,1.823
C6:N22,1.317
N22:S23,1.634
S23:C4,1.704
S21-C10,1.799

angle,value (degrees)
N1-C2-O3,126.0
N1-C2-C4,113.9
O3-C2-C4,120.1
C2-C4-N5,125.7
C2-C4-S23,121.8
N5-C4-S23,112.6
C4-N5-C6,107.7
N5-C6-C7,121.4
N5-C6-N22,119.5
C7-C6-N22,119.1
C6-C7-O8,124.4
C6-C7-O9,110.4
O8-C7-O9,125.2
C7-O9-C10,114.8

### N#CCC1COOC1

bond,length (Å)
N1#C2,1.156
C2-C3,1.462
C3-C4,1.529
C4-C5,1.531
C5-O6,1.419
O6-O7,1.456
O7-C8,1.421
C8-C4,1.538

angle,value (degrees)
N1-C2-C3,177.8
C2-C3-C4,111.5
C3-C4-C5,112.7
C3-C4-C8,111.0
C5-C4-C8,100.5
C4-C5-O6,104.2
C5-O6-O7,100.9
O6-O7-C8,102.2
O7-C8-C4,105.7

### O=C(O)NC(=O)Cc1ncno1

bond,length (Å)
O1=C2,1.196
C2-O3,1.321
C2-N4,1.419
N4-C5,1.356
C5=O6,1.223
C5-C7,1.519
C7-C8,1.487
C8:N9,1.297
N9:C10,1.375
C10:N11,1.299
N11:O12,1.403
O12:C8,1.332

angle,value (degrees)
O1-C2-O3,125.0
O1-C2-N4,119.8
O3-C2-N4,115.2
C2-N4-C5,126.2
N4-C5-O6,123.7
N4-C5-C7,117.7
O6-C5-C7,118.5
C5-C7-C8,117.8
C7-C8-N9,129.1
C7-C8-O12,117.3
N9-C8-O12,113.6
C8-N9-C10,101.9
N9-C10-N11,114.9
C10-N11-O12,103.1